## Reaction enthalpies from bond strengths, computed (gas phase, 298.15 K, bond dissociation enthalpies in kcal/mol, ±0.5 kcal/mol)

CN1CCC(S)CC1 + BrBr -> SC1CCN(Br)CC1 + CBr; broken N-C in CN1CCC(S)CC1 81.1, Br-Br in BrBr 46.0; formed N-Br in SC1CCN(Br)CC1 48.9, C-Br in CBr 70.2; ΔH 127.1 - 119.1 = 8.0 kcal/mol

COC1CCN(F)CC1 + Cl -> COC1CCN(Cl)CC1 + F; broken N-F in COC1CCN(F)CC1 71.9, Cl-H in Cl 103.0; formed N-Cl in COC1CCN(Cl)CC1 59.3, F-H in F 136.3; ΔH 174.9 - 195.6 = -20.7 kcal/mol

CSC1CCN(N)CC1 + [H][H] -> CSC1CCNCC1 + N; broken N-N in CSC1CCN(N)CC1 64.5, H-H in [H][H] 104.1; formed N-H in CSC1CCNCC1 95.0, N-H in N 107.2; ΔH 168.6 - 202.2 = -33.6 kcal/mol